Deprotonation enthalpy by substituent (computed, isolated molecules, 298.15 K, machine-learned potential, ±2 kJ/mol)

| substituent | molecule | product | deprotonation enthalpy (kJ/mol) |
| --- | --- | --- | --- |
| nitro | CN(C)CSC[N+](=O)[O-] | CN(C)CS[CH-][N+](=O)[O-] | 1446 |
| formyl | CN(C)CSCC=O | CN(C)CS[CH-]C=O | 1483 |
| methylsulfonyl | CN(C)CSCS(C)(=O)=O | CN(C)CS[CH-]S(C)(=O)=O | 1484 |
| acetyl | CC(=O)CSCN(C)C | CC(=O)[CH-]SCN(C)C | 1485 |
| carboxy | CN(C)CSCC(=O)O | CN(C)CS[CH-]C(=O)O | 1490 |
| methoxycarbonyl | COC(=O)CSCN(C)C | COC(=O)[CH-]SCN(C)C | 1493 |
| cyano | CN(C)CSCC#N | CN(C)CS[CH-]C#N | 1494 |
| carbamoyl | CN(C)CSCC(N)=O | CN(C)CS[CH-]C(N)=O | 1522 |